A relaxed molecule, calculated positions (Å). Atoms in the order of the SMILES, hydrogens last

**C=C(C)/C=C/C=C\C=C\OC(F)(F)F**

Double bonds: C1=C2, C4=C5, C6=C7, C8=C9

Angles: C1–C2–C3 121°, C1–C2–C4 120°, C3–C2–C4 119°, C2–C4–C5 125°, C4–C5–C6 122°, C5–C6–C7 126°, C6–C7–C8 126°, C7–C8–C9 121°, C8–C9–O10 119°, C9–O10–C11 116°, O10–C11–F12 108°, O10–C11–F13 112°, O10–C11–F14 112°, F12–C11–F13 109°, F12–C11–F14 109°, F13–C11–F14 107°

C4=C5 E: C2 and C6 on opposite sides
C6=C7 Z: C5 and C8 on the same side
C8=C9 E: C7 and O10 on opposite sides

C1: at (-2.311, -3.762, 1.922)
C2: at (-1.953, -2.579, 1.397)
C3: at (-2.952, -1.477, 1.196)
C4: at (-0.569, -2.351, 1.012)
C5: at (-0.088, -1.209, 0.479)
C6: at (1.301, -1.046, 0.118)
C7: at (1.860, 0.058, -0.423)
C8: at (1.166, 1.288, -0.739)
C9: at (1.804, 2.330, -1.272)
O10: at (1.097, 3.486, -1.557)
C11: at (1.815, 4.491, -2.094)
F12: at (1.003, 5.506, -2.302)
F13: at (2.802, 4.891, -1.289)
F14: at (2.378, 4.145, -3.253)
H15: at (-3.331, -3.962, 2.218)
H16: at (-1.584, -4.549, 2.064)
H17: at (-3.940, -1.791, 1.525)
H18: at (-3.013, -1.192, 0.145)
H19: at (-2.668, -0.587, 1.759)
H20: at (0.118, -3.176, 1.176)
H21: at (-0.766, -0.381, 0.311)
H22: at (1.944, -1.900, 0.302)
H23: at (2.921, 0.037, -0.642)
H24: at (0.106, 1.381, -0.548)
H25: at (2.859, 2.348, -1.505)